**Calculated geometry (isolated molecules, Å, at the energy minimum)**

O=S(=O)([C@H]1CC[C@H]2CCC[C@H]2C1)[C@@H]1CCc2cccnc2C1, C18H25NO2S

47
O=S(=O)([C@H]1CC[C@H]2CCC[C@H]2C1)[C@@H]1CCc2cccnc2C1
H -1.168 2.135 -2.142
O 0.317 1.268 2.170
H -2.561 -0.247 2.611
O -1.722 1.481 0.766
C 2.069 3.862 -2.200
H 1.625 -5.965 2.355
H 0.347 -0.509 -2.103
C -0.898 -0.913 1.400
H -0.469 -6.640 3.519
H -2.289 -4.946 3.765
H -2.743 -2.457 3.847
H 1.038 5.375 -3.414
C 0.035 -3.137 2.119
H 2.601 1.764 -1.958
H 1.193 3.358 -4.764
C 0.523 0.795 -0.394
H 1.368 0.150 -0.151
H -1.109 0.979 -3.457
H 0.026 4.566 -2.224
C -0.540 1.376 -2.615
C -1.180 -3.412 2.754
N 1.012 -4.042 1.984
H 2.310 4.392 -1.279
H -1.507 -1.241 0.555
C 0.513 3.301 -3.911
H 0.188 2.921 -0.510
C -0.357 -5.638 3.131
H -1.105 -0.662 3.516
S -0.492 0.801 1.075
C 1.029 2.228 -0.589
H -0.504 3.357 -4.299
H 0.852 -1.926 0.595
H 1.053 -1.271 2.213
H 2.938 3.925 -2.858
C 0.848 4.420 -2.928
C 0.347 -1.775 1.549
C -1.736 -0.956 2.675
H 1.251 1.261 -3.758
H 1.723 2.478 0.211
H -1.187 -0.205 -1.311
C 0.813 -5.261 2.482
C 1.707 2.390 -1.948
C 0.757 1.999 -3.123
C -0.252 0.264 -1.617
H -3.036 -2.574 2.126
C -1.362 -4.695 3.264
C -2.263 -2.370 2.872

Rotational constants (GHz): 0.696, 0.119, 0.113

O=S(=O)([C@H]1CC[C@H]2CCC[C@@H]2C1)[C@@H]1CCc2cccnc2C1, C18H25NO2S

47
O=S(=O)([C@H]1CC[C@H]2CCC[C@@H]2C1)[C@@H]1CCc2cccnc2C1
C 0.728 -1.021 0.339
H 1.193 -0.329 3.010
C 3.674 -0.625 4.216
H -4.418 2.080 -1.421
C -1.518 -0.497 -1.869
H -4.219 1.209 -6.112
H 3.205 1.447 0.436
H -3.539 0.138 -0.217
O -0.642 0.768 1.752
H -0.814 1.310 -0.895
H -0.519 -0.730 -2.237
S -0.846 -0.294 0.802
H -4.576 2.381 -3.934
C -2.311 0.051 -3.029
C 1.942 -0.988 2.559
C -3.366 1.826 -1.557
H 0.468 -2.462 1.932
H 4.674 -1.035 4.349
C -2.878 0.990 -0.382
H 3.746 -0.761 1.452
N -2.116 -0.580 -4.195
H 1.273 0.653 -0.933
H 0.443 -1.703 -0.465
H -2.613 -0.692 -6.182
C -3.188 1.128 -2.881
H 1.711 1.500 1.373
C 3.017 -0.099 1.941
C 2.430 0.831 0.898
H 2.012 -2.545 1.093
C -3.692 0.905 -5.220
H -2.819 2.773 -1.578
H 3.057 1.351 3.520
H 3.349 -0.262 5.189
H 2.501 -0.570 -0.727
C -3.885 1.551 -4.011
O -1.728 -1.378 1.143
C 1.740 0.004 -0.190
C 1.271 -1.856 1.512
H 2.051 -2.111 4.438
H -1.971 -1.439 -1.547
C -2.795 -0.157 -5.259
C -1.478 0.466 -0.693
H 4.670 0.909 2.973
C 3.672 0.519 3.171
C 2.704 -1.703 3.669
H 3.267 -2.536 3.240
H -2.868 1.586 0.529

Rotational constants (GHz): 0.773, 0.120, 0.116

O=S(=O)([C@H]1CC[C@@H]2CCC[C@H]2C1)[C@@H]1CCc2cccnc2C1, C18H25NO2S

47
O=S(=O)([C@H]1CC[C@@H]2CCC[C@H]2C1)[C@@H]1CCc2cccnc2C1
C 0.081 -1.103 -2.551
H 2.426 1.105 2.958
O 2.171 -1.099 1.444
C 0.442 5.276 2.384
H 0.805 1.415 3.575
H -0.777 7.022 2.057
H -1.786 -2.653 -1.344
C -0.781 -3.096 -1.295
S 0.813 -0.624 1.488
C -0.502 1.778 1.262
H 1.542 1.414 0.622
H 0.658 -0.756 -3.410
H 0.044 -5.074 -1.285
C 0.877 1.164 1.450
C -1.147 -4.693 -3.075
H 1.770 -0.941 -1.214
H -0.888 1.614 0.257
C 1.497 1.638 2.762
C -0.503 3.266 1.515
H 2.055 3.522 3.647
H -2.193 -4.909 -3.286
C -0.002 -1.117 -0.025
H -1.632 -2.740 -3.927
C 0.544 3.900 2.188
H 1.233 5.803 2.903
H 0.752 0.494 -1.262
H -1.201 1.303 1.957
H -0.563 -5.500 -3.514
C -0.900 -4.594 -1.550
C -0.742 -3.317 -3.663
H 1.002 -3.025 -2.446
H -0.925 -0.681 -2.649
H -1.685 -5.068 -0.963
H 2.586 3.321 1.991
C -0.014 -2.615 -2.521
H -0.680 -2.963 0.873
C -0.118 -2.648 -0.006
C -0.670 5.957 1.918
N -1.582 3.915 1.059
C -1.656 5.229 1.261
C 0.734 -0.598 -1.262
H -0.135 -3.405 -4.563
C 1.751 3.137 2.673
H -1.004 -0.684 0.036
H -2.542 5.719 0.881
H 0.884 -3.081 0.064
O -0.035 -1.008 2.585

Rotational constants (GHz): 0.588, 0.124, 0.111

CC(=O)Oc1cocc1S(C)(=O)=O, C7H8O5S

21
CC(=O)Oc1cocc1S(C)(=O)=O
C -0.828 1.147 0.007
S -0.219 -1.424 -1.138
O -0.823 -1.998 -2.302
H -0.264 -1.218 3.022
C 0.405 0.347 1.807
C 1.526 -1.435 -1.377
C -1.203 2.344 -0.497
C 0.225 -0.254 3.159
O -0.788 0.823 1.335
C -0.648 0.267 -1.112
O -0.499 -1.949 0.167
H -1.462 3.281 -0.046
H 1.744 -1.014 -2.354
C -0.940 1.012 -2.210
H -0.965 0.770 -3.257
H 1.997 -0.870 -0.578
H 1.193 -0.395 3.626
H 1.816 -2.483 -1.340
O 1.422 0.413 1.175
O -1.272 2.268 -1.858
H -0.418 0.369 3.773

Rotational constants (GHz): 0.912, 0.768, 0.498

CS(=O)(=O)c1ccc(F)s1, C5H5FO2S2

15
CS(=O)(=O)c1ccc(F)s1
C -2.329 -0.410 -0.615
C 1.862 0.473 1.452
S -0.530 1.340 -1.289
H 2.902 0.318 1.730
H -0.938 -1.879 0.307
H 1.197 0.040 2.194
C -0.037 -0.095 -0.474
O 2.430 0.297 -1.067
H 1.660 1.530 1.305
S 1.638 -0.374 -0.081
O 1.783 -1.775 0.168
C -1.081 -0.929 -0.183
F -3.112 1.557 -1.732
H -3.286 -0.895 -0.507
C -2.159 0.801 -1.210

Rotational constants (GHz): 2.448, 0.636, 0.570

COC[C@H](Cl)CCC(=O)O, C6H11ClO3

21
COC[C@H](Cl)CCC(=O)O
O -0.877 -1.850 0.424
C -0.489 0.479 0.476
O 3.251 2.496 -0.312
H 1.572 1.611 -2.098
H -0.590 0.594 -1.650
C 1.207 1.598 -1.070
Cl -1.339 2.034 0.782
H -1.207 -3.842 0.412
O 2.637 0.527 0.558
H -2.010 -0.564 1.578
C 0.181 0.495 -0.884
H 0.775 2.582 -0.888
C -1.530 -0.616 0.596
H -2.240 -2.938 1.542
H 0.250 0.378 1.266
H -2.304 -0.474 -0.170
C -1.776 -2.928 0.552
H 0.653 -0.479 -1.010
H -2.565 -2.874 -0.204
H 3.993 2.323 0.281
C 2.410 1.449 -0.182

Rotational constants (GHz): 1.540, 0.615, 0.487